# Geometry of CC[C@@H]1N[C@@H]2CC[C@@](S)(C#N)CC[C@@H]2CO1, C12H20N2OS (calculated, isolated molecules, Å, at the energy minimum)

36
C12H20N2OS
C -2.8380 -2.0338 -3.2669
C -2.2341 -2.1228 -1.8743
C -0.9963 -1.2695 -1.7269
N -0.4327 -1.4052 -0.3986
C 0.7951 -0.6353 -0.2159
C 1.3103 -0.9053 1.1977
C 2.1786 0.1857 1.8233
C 1.3914 1.3037 2.5428
S 0.3308 0.4988 3.8124
C 2.3622 2.1454 3.2510
N 3.1288 2.8311 3.7819
C 0.5660 2.2157 1.6178
C -0.3283 1.4990 0.6125
C 0.4755 0.8328 -0.5067
C -0.2116 0.9066 -1.8651
O -1.3554 0.0774 -1.9305
H -2.1227 -2.3537 -4.0253
H -3.7184 -2.6686 -3.3488
H -3.1307 -1.0106 -3.4906
H -2.9491 -1.7988 -1.1179
H -1.9625 -3.1564 -1.6456
H -0.2572 -1.5365 -2.5074
H -0.2731 -2.3831 -0.1880
H 1.5684 -0.9416 -0.9401
H 1.8826 -1.8348 1.1835
H 0.4425 -1.0937 1.8325
H 2.8384 -0.2636 2.5651
H 2.8217 0.6560 1.0761
H 0.0722 1.6260 4.4853
H 1.2686 2.8554 1.0750
H -0.0296 2.8737 2.2519
H -0.9972 2.2449 0.1793
H -0.9678 0.7668 1.1073
H 1.4241 1.3677 -0.6223
H 0.4974 0.6067 -2.6490
H -0.5496 1.9198 -2.0757

Rotational constants (GHz): 1.182, 0.238, 0.226